# Calculated reaction enthalpies from bond strengths (isolated molecules, 298.15 K, bond dissociation enthalpies in kJ/mol, ±2 kJ/mol)

CC(=O)c1cnccc1N + S (hydrogen sulfide) -> CS (methanethiol) + Nc1ccncc1C=O; broken C-C in CC(=O)c1cnccc1N 358.2, S-H in S (hydrogen sulfide) 380.5; formed C-S in CS (methanethiol) 311.1, C-H in Nc1ccncc1C=O 385.3; ΔH 738.7 - 696.4 = 42.3 kJ/mol

CC(=O)c1cnccc1S(C)(=O)=O + ClCl (chlorine) -> CS(=O)(=O)c1ccncc1Cl + CC(=O)Cl (acetyl chloride); broken C-C in CC(=O)c1cnccc1S(C)(=O)=O 404.8, Cl-Cl in ClCl (chlorine) 242.0; formed C-Cl in CS(=O)(=O)c1ccncc1Cl 397.2, C-Cl in CC(=O)Cl (acetyl chloride) 352.4; ΔH 646.8 - 749.6 = -102.8 kJ/mol

CC(C)(C)c1ccncc1C#N + S (hydrogen sulfide) -> N#Cc1cnccc1S + CC(C)C (isobutane); broken C-C in CC(C)(C)c1ccncc1C#N 420.3, S-H in S (hydrogen sulfide) 380.5; formed C-S in N#Cc1cnccc1S 379.1, C-H in CC(C)C (isobutane) 404.9; ΔH 800.8 - 784.0 = 16.8 kJ/mol